## Enthalpies of homolysis (computed, isolated molecules, 298.15 K, ±0.02 eV)

### CC(=O)OCC(=O)C(O)O

bond	radicals formed	enthalpy of homolysis (eV)
C-C	[CH3] + O=[C]OCC(=O)C(O)O	4.176
C-O	C[C]=O + [O]CC(=O)C(O)O	4.316
C-O	CC([O])=O + [CH2]C(=O)C(O)O	3.488
C-C	[CH2]OC(C)=O + O=[C]C(O)O	3.681
C-C	CC(=O)OC[C]=O + O[CH]O	3.615
C-O	CC(=O)OCC(=O)[CH]O + [OH]	3.581
C-H	[CH2]C(=O)OCC(=O)C(O)O + [H]	4.268
C-H	CC(=O)O[CH]C(=O)C(O)O + [H]	3.897
C-H	CC(=O)OCC(=O)[C](O)O + [H]	3.152
O-H	CC(=O)OCC(=O)C([O])O + [H]	4.524

### CC(C)(C)CC(=O)C(O)C=O

bond	radicals formed	enthalpy of homolysis (eV)
C-C	[CH3] + C[C](C)CC(=O)C(O)C=O	3.746
C-C	C[C](C)C + [CH2]C(=O)C(O)C=O	3.473
C-C	[CH2]C(C)(C)C + O=[C]C(O)C=O	3.764
C-C	CC(C)(C)C[C]=O + O=C[CH]O	2.723
C-O	CC(C)(C)CC(=O)[CH]C=O + [OH]	3.770
C-C	CC(C)(C)CC(=O)[CH]O + [CH]=O	2.764
C-H	[CH2]C(C)(C)CC(=O)C(O)C=O + [H]	4.466
C-H	CC(C)(C)[CH]C(=O)C(O)C=O + [H]	3.975
C-H	CC(C)(C)CC(=O)[C](O)C=O + [H]	3.272
O-H	CC(C)(C)CC(=O)C([O])C=O + [H]	4.714
C-H	CC(C)(C)CC(=O)C(O)[C]=O + [H]	3.933